**Conformers, calculated (gas phase, atoms numbered as in the SMILES, hydrogens last, ±0.4 kJ/mol)**

**O/N=C\c1cc(/N=C/c2ccncn2)cc([C@H](O)c2cn[nH]n2)c1**

| conformer | shape | ΔE (kJ/mol) |
| --- | --- | --- |
| 1 | H25-O1-N2-C3 -178°; N2-C3-C4-C5 165°; C5-C6-N7-C8 -144°; N7-C8-C9-C10 -1°; C15-C16-C17-O18 23°; hydrogen bond O18-H···N23 2.15 Å | 0.0 |
| 2 | H25-O1-N2-C3 -178°; N2-C3-C4-C5 166°; C5-C6-N7-C8 -40°; N7-C8-C9-C10 3°; C15-C16-C17-O18 24°; hydrogen bond O18-H···N23 2.17 Å | 1.3 |
| 3 | H25-O1-N2-C3 -179°; N2-C3-C4-C5 -5°; C5-C6-N7-C8 42°; N7-C8-C9-C10 0°; C15-C16-C17-O18 33° | 1.8 |
| 4 | H25-O1-N2-C3 -178°; N2-C3-C4-C5 174°; C5-C6-N7-C8 -143°; N7-C8-C9-C10 0°; C15-C16-C17-O18 -7°; hydrogen bond O18-H···N23 2.27 Å | 4.3 |
| 5 | H25-O1-N2-C3 -179°; N2-C3-C4-C5 178°; C5-C6-N7-C8 -42°; N7-C8-C9-C10 0°; C15-C16-C17-O18 58° | 5.7 |

**O/N=C\c1cc(/N=C\c2ccncn2)cc([C@H](O)c2cn[nH]n2)c1**

| conformer | shape | ΔE (kJ/mol) |
| --- | --- | --- |
| 1 | H25-O1-N2-C3 179°; N2-C3-C4-C5 -168°; C5-C6-N7-C8 129°; N7-C8-C9-C10 -42°; C15-C16-C17-O18 -163° | 0.0 |
| 2 | H25-O1-N2-C3 180°; N2-C3-C4-C5 7°; C5-C6-N7-C8 -127°; N7-C8-C9-C10 42°; C15-C16-C17-O18 43°; hydrogen bond O18-H···N23 2.13 Å | 0.6 |
| 3 | H25-O1-N2-C3 178°; N2-C3-C4-C5 8°; C5-C6-N7-C8 -64°; N7-C8-C9-C10 -30°; C15-C16-C17-O18 -147°; hydrogen bond O18-H···N23 2.22 Å | 8.2 |
| 4 | H25-O1-N2-C3 -180°; N2-C3-C4-C5 172°; C5-C6-N7-C8 -72°; N7-C8-C9-C10 -32°; C15-C16-C17-O18 31°; hydrogen bond O18-H···N23 2.19 Å | 8.2 |
| 5 | H25-O1-N2-C3 179°; N2-C3-C4-C5 8°; C5-C6-N7-C8 -113°; N7-C8-C9-C10 26°; C15-C16-C17-O18 -147°; hydrogen bond O18-H···N23 2.19 Å | 8.9 |

**O/N=C/c1cc(N[C@H]2CCCCC[C@@H]3C[C@H]32)c(OC(F)(F)F)cn1**

| conformer | shape | ΔE (kJ/mol) |
| --- | --- | --- |
| 1 | H25-O1-N2-C3 180°; N2-C3-C4-C5 0°; C5-C6-N7-C8 8°; C6-N7-C8-C9 158°; C6-C17-O18-C19 -103° | 0.0 |
| 2 | H25-O1-N2-C3 -180°; N2-C3-C4-C5 1°; C5-C6-N7-C8 13°; C6-N7-C8-C9 157°; C6-C17-O18-C19 -103° | 12.1 |
| 3 | H25-O1-N2-C3 180°; N2-C3-C4-C5 179°; C5-C6-N7-C8 10°; C6-N7-C8-C9 159°; C6-C17-O18-C19 -102° | 15.7 |

**O/N=C/c1cc(O)co1**

| conformer | shape | ΔE (kJ/mol) |
| --- | --- | --- |
| 1 | H10-O1-N2-C3 -180°; N2-C3-C4-C5 1°; C5-C6-O7-H13 179° | 0.0 |
| 2 | H10-O1-N2-C3 -180°; N2-C3-C4-C5 0°; C5-C6-O7-H13 0° | 0.1 |
| 3 | H10-O1-N2-C3 180°; N2-C3-C4-C5 179°; C5-C6-O7-H13 0° | 3.6 |

**O/N=C\c1cc(O)co1**

| conformer | shape | ΔE (kJ/mol) |
| --- | --- | --- |
| 1 | H10-O1-N2-C3 180°; N2-C3-C4-C5 0°; C5-C6-O7-H13 2° | 0.0 |
| 2 | H10-O1-N2-C3 180°; N2-C3-C4-C5 0°; C5-C6-O7-H13 -180° | 0.5 |
| 3 | H10-O1-N2-C3 180°; N2-C3-C4-C5 -179°; C5-C6-O7-H13 -179° | 14.7 |
| 4 | H10-O1-N2-C3 -180°; N2-C3-C4-C5 179°; C5-C6-O7-H13 3° | 16.2 |
| 5 | H10-O1-N2-C3 0°; N2-C3-C4-C5 180°; C5-C6-O7-H13 -178° | 21.8 |

**O/N=C(\Oc1cnnc(/C=N/O)c1)c1ccncn1**

| conformer | shape | ΔE (kJ/mol) |
| --- | --- | --- |
| 1 | H20-O1-N2-C3 -179°; N2-C3-O4-C5 -119°; C3-O4-C5-C6 -162°; N8-C9-C10-N11 178°; C10-N11-O12-H23 179° | 0.0 |
| 2 | H20-O1-N2-C3 -179°; N2-C3-O4-C5 -121°; C3-O4-C5-C6 -163°; N8-C9-C10-N11 179°; C10-N11-O12-H23 180° | 0.0 |
| 3 | H20-O1-N2-C3 179°; N2-C3-O4-C5 -82°; C3-O4-C5-C6 -178°; N8-C9-C10-N11 180°; C10-N11-O12-H23 179° | 1.0 |
| 4 | H20-O1-N2-C3 180°; N2-C3-O4-C5 124°; C3-O4-C5-C6 -25°; N8-C9-C10-N11 179°; C10-N11-O12-H23 180° | 2.3 |
| 5 | H20-O1-N2-C3 -2°; N2-C3-O4-C5 -126°; C3-O4-C5-C6 -158°; N8-C9-C10-N11 179°; C10-N11-O12-H23 180° | 4.0 |